## Reaction enthalpies from bond strengths (computed, isolated molecules, 298.15 K, bond dissociation enthalpies in kcal/mol, ±0.6 kcal/mol)

CCc1cc(NC(C)=O)cc([N+](=O)[O-])n1 + Cl → CC(=O)Cl + CCc1cc(N)cc([N+](=O)[O-])n1; broken C-N in CCc1cc(NC(C)=O)cc([N+](=O)[O-])n1 88.3, Cl-H in Cl 103.0; formed C-Cl in CC(=O)Cl 84.2, N-H in CCc1cc(N)cc([N+](=O)[O-])n1 97.9; ΔH 191.3 - 182.1 = 9.2 kcal/mol